## Computed bonds broken and formed (isolated molecules, 298.15 K, bond dissociation enthalpies in kJ/mol, from a machine-learned potential, ±2 kJ/mol)

CC(O)C(O)CC#N + chlorine, ClCl -> chloromethane, CCl + N#CCC(O)C(O)Cl: ΔH -91 kJ/mol
  broken: C-C in CC(O)C(O)CC#N 370, Cl-Cl in chlorine, ClCl 242
  formed: C-Cl in chloromethane, CCl 350, C-Cl in N#CCC(O)C(O)Cl 353